## Conformers, computed (isolated molecules, atoms numbered as in the SMILES, hydrogens last, from a machine-learned potential, ±0.4 kJ/mol)

### CCC[C@H](CC#N)N=O

conformer	shape	relative energy (kJ/mol)
1	C1-C2-C3-C4 175°; C2-C3-C4-C5 56°; C3-C4-C5-C6 57°; C3-C4-N8-O9 125°	0.0
2	C1-C2-C3-C4 179°; C2-C3-C4-C5 -175°; C3-C4-C5-C6 64°; C3-C4-N8-O9 -113°	1.9
3	C1-C2-C3-C4 63°; C2-C3-C4-C5 -178°; C3-C4-C5-C6 64°; C3-C4-N8-O9 -108°	3.5
4	C1-C2-C3-C4 177°; C2-C3-C4-C5 -178°; C3-C4-C5-C6 175°; C3-C4-N8-O9 -112°	4.9
5	C1-C2-C3-C4 -177°; C2-C3-C4-C5 -59°; C3-C4-C5-C6 -45°; C3-C4-N8-O9 -91°	5.1

### C=CCC[C@H](O)[C@@H](O)CCO

conformer	shape	relative energy (kJ/mol)
1	C1-C2-C3-C4 -109°; C2-C3-C4-C5 -60°; C3-C4-C5-O6 -55°; C4-C5-O6-H20 -163°; C4-C5-C7-O8 172°; hydrogen bond O6-H···O8 2.14 Å; hydrogen bond O8-H···O11 1.96 Å	0.0
2	C1-C2-C3-C4 -110°; C2-C3-C4-C5 -60°; C3-C4-C5-O6 -54°; C4-C5-O6-H20 -48°; C4-C5-C7-O8 175°; hydrogen bond O8-H···O6 2.14 Å; hydrogen bond O11-H···O8 1.98 Å	3.3
3	C1-C2-C3-C4 -127°; C2-C3-C4-C5 87°; C3-C4-C5-O6 61°; C4-C5-O6-H20 -166°; C4-C5-C7-O8 174°; hydrogen bond O6-H···O8 2.13 Å; hydrogen bond O8-H···O11 1.97 Å	6.5
4	C1-C2-C3-C4 -111°; C2-C3-C4-C5 -58°; C3-C4-C5-O6 -53°; C4-C5-O6-H20 -171°; C4-C5-C7-O8 178°; hydrogen bond O6-H···O8 2.20 Å; hydrogen bond O11-H···O8 2.05 Å	6.8
5	C1-C2-C3-C4 0°; C2-C3-C4-C5 175°; C3-C4-C5-O6 -168°; C4-C5-O6-H20 -78°; C4-C5-C7-O8 72°; hydrogen bond O6-H···O8 2.12 Å; hydrogen bond O11-H···O6 1.87 Å	6.9